**Conformers (computed, gas phase, atoms numbered as in the SMILES, hydrogens last, ±0.4 kJ/mol)**

**CC(C)OB(OCc1ccns1)c1cn[nH]n1**

conformer,shape,energy above the lowest (kJ/mol)
1,C1-C2-O4-B5 153°; C2-O4-B5-O6 1°; O4-B5-O6-C7 -175°; B5-O6-C7-C8 91°; O6-C7-C8-C9 -99°,0.0
2,C1-C2-O4-B5 153°; C2-O4-B5-O6 2°; O4-B5-O6-C7 -176°; B5-O6-C7-C8 83°; O6-C7-C8-C9 -161°,0.0
3,C1-C2-O4-B5 155°; C2-O4-B5-O6 0°; O4-B5-O6-C7 180°; B5-O6-C7-C8 -171°; O6-C7-C8-C9 -70°,4.8
4,C1-C2-O4-B5 99°; C2-O4-B5-O6 177°; O4-B5-O6-C7 172°; B5-O6-C7-C8 -146°; O6-C7-C8-C9 -179°,21.5
5,C1-C2-O4-B5 139°; C2-O4-B5-O6 -175°; O4-B5-O6-C7 -162°; B5-O6-C7-C8 103°; O6-C7-C8-C9 5°,23.1

**C=CCC/C(=N/C)c1cccs1**

conformer,shape,energy above the lowest (kJ/mol)
1,C1-C2-C3-C4 -121°; C2-C3-C4-C5 59°; C3-C4-C5-N6 -117°; C4-C5-C8-C9 -129°,0.0
2,C1-C2-C3-C4 6°; C2-C3-C4-C5 67°; C3-C4-C5-N6 -123°; C4-C5-C8-C9 -127°,2.3
3,C1-C2-C3-C4 114°; C2-C3-C4-C5 70°; C3-C4-C5-N6 7°; C4-C5-C8-C9 -137°,3.0
4,C1-C2-C3-C4 -123°; C2-C3-C4-C5 -64°; C3-C4-C5-N6 115°; C4-C5-C8-C9 133°,3.4